## Conformers (computed, gas phase, atoms numbered as in the SMILES, hydrogens last, ±0.4 kJ/mol)

### O=C1OC[C@@H]1c1ccco1

conformer,shape,ΔE (kJ/mol)
1,C4-C5-C6-C7 138°,0.0
2,C4-C5-C6-C7 -103°,0.4

### C#C[C@@H]1C(=O)OC[C@H]1CCO

conformer,shape,ΔE (kJ/mol)
1,C7-C8-C9-C10 174°; C8-C9-C10-O11 55°; C9-C10-O11-H21 -86°,0.0
2,C7-C8-C9-C10 -69°; C8-C9-C10-O11 64°; C9-C10-O11-H21 178°,0.9
3,C7-C8-C9-C10 -59°; C8-C9-C10-O11 -57°; C9-C10-O11-H21 -177°,5.2
4,C7-C8-C9-C10 -175°; C8-C9-C10-O11 63°; C9-C10-O11-H21 -167°,5.2
5,C7-C8-C9-C10 -178°; C8-C9-C10-O11 175°; C9-C10-O11-H21 177°,7.2

### C#C[C@@H]1C(=O)OC[C@@H]1CCl

conformer,shape,ΔE (kJ/mol)
1,C7-C8-C9-Cl10 68°,0.0
2,C7-C8-C9-Cl10 62°,1.0
3,C7-C8-C9-Cl10 178°,1.9
4,C7-C8-C9-Cl10 -54°,6.7
5,C7-C8-C9-Cl10 161°,13.9

### C#C[C@@H]1C(=O)OC[C@@H]1c1ccco1

conformer,shape,ΔE (kJ/mol)
1,C7-C8-C9-C10 -27°,0.0
2,C7-C8-C9-C10 127°,1.6
3,C7-C8-C9-C10 -129°,2.2

### C#C[C@@H]1C(=O)OC[C@H]1c1ccco1

conformer,shape,ΔE (kJ/mol)
1,C7-C8-C9-C10 -125°,0.0
2,C7-C8-C9-C10 124°,2.4
3,C7-C8-C9-C10 11°,4.0
4,C7-C8-C9-C10 -120°,5.6

### C#C[C@@H]1C(=O)OC[C@@H]1C#C

conformer,shape,ΔE (kJ/mol)
1,differs in other angles,0.0
2,differs in other angles,4.1